## Computed reaction enthalpies from bond strengths (isolated molecules, 298.15 K, bond dissociation enthalpies in kJ/mol, from a machine-learned potential, ±2 kJ/mol)

COC(C)=NCC(C)C + hydrogen ([H][H]) → CC=NCC(C)C + methanol (CO)
Broken: C-O in COC(C)=NCC(C)C 401, H-H in hydrogen ([H][H]) 435
Formed: C-H in CC=NCC(C)C 405, O-H in methanol (CO) 438
ΔH = 836 - 843 = -7 kJ/mol